**Bond dissociation enthalpy by substituent, computed (isolated molecules, 298.15 K, ±0.6 kcal/mol)**

substituent,molecule,product,bond dissociation enthalpy (kcal/mol)
cyclopropyl,c1cc(C2CCC2)cc(C2CC2)c1,[c]1cc(C2CCC2)cc(C2CC2)c1 + [H],112.3
vinyl,C=Cc1cccc(C2CCC2)c1,C=Cc1c[c]cc(C2CCC2)c1 + [H],112.4
hydroxymethyl,OCc1cccc(C2CCC2)c1,OCc1c[c]cc(C2CCC2)c1 + [H],112.5
trifluoromethyl,FC(F)(F)c1cccc(C2CCC2)c1,FC(F)(F)c1c[c]cc(C2CCC2)c1 + [H],113.1
nitro,O=[N+]([O-])c1cccc(C2CCC2)c1,O=[N+]([O-])c1c[c]cc(C2CCC2)c1 + [H],113.3